Relaxed molecules: calculated positions (Å); atoms in the order of the SMILES, hydrogens last

# NC[C@@H](CCO)CCF

Bonds of each atom but hydrogen, with their lengths:
N1: C2 1.472, H10 1.011, H11 1.012
C2: N1 1.472, C3 1.534, H12 1.092, H13 1.091
C3: C2 1.534, C4 1.540, C7 1.531, H14 1.096
C4: C3 1.540, C5 1.526, H15 1.094, H16 1.093
C5: C4 1.526, O6 1.410, H17 1.090, H18 1.094
O6: C5 1.410, H19 0.972
C7: C3 1.531, C8 1.510, H20 1.089, H21 1.093
C8: C7 1.510, F9 1.400, H22 1.089, H23 1.091
F9: C8 1.400

Angles: N1–C2–C3 112°, C2–C3–C4 113°, C2–C3–C7 113°, C4–C3–C7 112°, C3–C4–C5 117°, C4–C5–O6 114°, C3–C7–C8 115°, C7–C8–F9 111°

{"atoms": ["N", "C", "C", "C", "C", "O", "C", "C", "F", "H", "H", "H", "H", "H", "H", "H", "H", "H", "H", "H", "H", "H", "H"],
 "positions": [[1.849, 0.027, 0.094], [0.869, 1.082, -0.21], [-0.577, 0.573, -0.155], [-0.999, -0.19, -1.424], [0.012, -1.173, -2.007], [0.466, -2.14, -1.086], [-0.892, -0.224, 1.114], [-0.713, 0.541, 2.403], [0.644, 0.708, 2.704], [2.757, 0.289, -0.264], [1.945, -0.047, 1.099], [0.976, 1.93, 0.47], [1.067, 1.451, -1.217], [-1.205, 1.47, -0.115], [-1.222, 0.538, -2.209], [-1.93, -0.724, -1.216], [-0.458, -1.709, -2.832], [0.86, -0.622, -2.425], [1.105, -1.654, -0.538], [-0.316, -1.147, 1.155], [-1.942, -0.523, 1.072], [-1.151, 0.007, 3.245], [-1.147, 1.54, 2.345]]}

# Cc1ccc(BCS)cc1

Bonds of each atom but hydrogen, with their lengths:
C1: C2 1.502, H11 1.088, H12 1.090, H13 1.088
C2: C1 1.502, C3 1.396, C10 1.394
C3: C2 1.396, C4 1.388, H14 1.082
C4: C3 1.388, C5 1.403, H15 1.084
C5: C4 1.403, B6 1.555, C9 1.401
B6: C5 1.555, C7 1.555, H16 1.192
C7: B6 1.555, S8 1.845, H17 1.083, H18 1.085
S8: C7 1.845, H19 1.338
C9: C5 1.401, C10 1.389, H20 1.083
C10: C2 1.394, C9 1.389, H21 1.083

Aromatic bonds: C2:C3, C2:C10, C3:C4, C4:C5, C5:C9, C9:C10

Angles: C1–C2–C3 121°, C1–C2–C10 121°, C3–C2–C10 118°, C2–C3–C4 121°, C3–C4–C5 122°, C4–C5–B6 123°, C4–C5–C9 117°, B6–C5–C9 120°, C5–B6–C7 123°, B6–C7–S8 87°, C5–C9–C10 122°, C2–C10–C9 121°

{"atoms": ["C", "C", "C", "C", "C", "B", "C", "S", "C", "C", "H", "H", "H", "H", "H", "H", "H", "H", "H", "H", "H"],
 "positions": [[-1.908, -2.85, -0.807], [-0.985, -1.711, -0.482], [-1.392, -0.389, -0.671], [-0.531, 0.665, -0.396], [0.769, 0.447, 0.085], [1.767, 1.602, 0.384], [1.361, 3.102, 0.318], [1.005, 2.985, 2.125], [1.162, -0.885, 0.268], [0.305, -1.943, -0.008], [-1.619, -3.753, -0.273], [-1.886, -3.072, -1.874], [-2.936, -2.609, -0.543], [-2.39, -0.188, -1.038], [-0.879, 1.678, -0.563], [2.895, 1.344, 0.672], [0.478, 3.434, -0.214], [2.162, 3.829, 0.228], [-0.175, 2.366, 2.004], [2.159, -1.09, 0.638], [0.638, -2.962, 0.146]]}

# C=CO[C@@H](/C=C/c1ccc(N)cc1)C(F)F

Bonds of each atom but hydrogen, with their lengths:
C1: C2 1.331, H17 1.078, H18 1.077
C2: C1 1.331, O3 1.360, H19 1.080
O3: C2 1.360, C4 1.413
C4: O3 1.413, C5 1.500, C14 1.520, H20 1.095
C5: C4 1.500, C6 1.336, H21 1.082
C6: C5 1.336, C7 1.463, H22 1.084
C7: C6 1.463, C8 1.399, C13 1.397
C8: C7 1.399, C9 1.384, H23 1.081
C9: C8 1.384, C10 1.399, H24 1.082
C10: C9 1.399, N11 1.394, C12 1.395
N11: C10 1.394, H25 1.006, H26 1.006
C12: C10 1.395, C13 1.387, H27 1.083
C13: C7 1.397, C12 1.387, H28 1.083
C14: C4 1.520, F15 1.353, F16 1.358, H29 1.088
F15: C14 1.353
F16: C14 1.358

Double bonds: C1=C2, C5=C6
Aromatic bonds: C7:C8, C7:C13, C8:C9, C9:C10, C10:C12, C12:C13

Angles: C1–C2–O3 128°, C2–O3–C4 117°, O3–C4–C5 114°, O3–C4–C14 104°, C5–C4–C14 111°, C4–C5–C6 124°, C5–C6–C7 126°, C6–C7–C8 123°, C6–C7–C13 119°, C8–C7–C13 118°, C7–C8–C9 121°, C8–C9–C10 121°, C9–C10–N11 121°, C9–C10–C12 119°, N11–C10–C12 121°, C10–C12–C13 120°, C7–C13–C12 122°, C4–C14–F15 110°, C4–C14–F16 109°, F15–C14–F16 107°

{"atoms": ["C", "C", "O", "C", "C", "C", "C", "C", "C", "C", "N", "C", "C", "C", "F", "F", "H", "H", "H", "H", "H", "H", "H", "H", "H", "H", "H", "H", "H"],
 "positions": [[3.519, -0.994, -0.665], [3.217, -0.292, -1.755], [2.072, -0.341, -2.488], [1.147, -1.363, -2.176], [0.221, -1.018, -1.047], [0.202, 0.174, -0.444], [-0.681, 0.582, 0.649], [-1.729, -0.21, 1.13], [-2.532, 0.217, 2.173], [-2.316, 1.459, 2.779], [-3.165, 1.912, 3.788], [-1.278, 2.261, 2.303], [-0.48, 1.824, 1.256], [0.371, -1.576, -3.465], [1.188, -2.073, -4.422], [-0.601, -2.5, -3.25], [2.84, -1.691, -0.2], [4.486, -0.844, -0.214], [3.896, 0.431, -2.183], [1.68, -2.297, -1.97], [-0.455, -1.811, -0.754], [0.916, 0.921, -0.773], [-1.93, -1.174, 0.683], [-3.342, -0.411, 2.521], [-2.76, 2.605, 4.394], [-3.619, 1.182, 4.31], [-1.1, 3.23, 2.753], [0.323, 2.459, 0.903], [-0.085, -0.66, -3.835]]}